**Bond lengths and angles of COC(=O)Nc1nc([C@@H](Br)C(=O)OCC(=O)[C@H]2CS2)nn1C(N)=O, calculated (gas phase, atoms numbered as in the SMILES, hydrogens last)**

| bond | length (Å) |
| --- | --- |
| C1-O2 | 1.433 |
| O2-C3 | 1.326 |
| C3=O4 | 1.204 |
| C3-N5 | 1.385 |
| N5-C6 | 1.364 |
| C6:N7 | 1.313 |
| N7:C8 | 1.365 |
| C8-C9 | 1.487 |
| C9-Br10 | 1.945 |
| C9-C11 | 1.517 |
| C11=O12 | 1.205 |
| C11-O13 | 1.333 |
| O13-C14 | 1.425 |
| C14-C15 | 1.525 |
| C15=O16 | 1.210 |
| C15-C17 | 1.490 |
| C17-C18 | 1.487 |
| C18-S19 | 1.803 |
| C8:N20 | 1.308 |
| N20:N21 | 1.362 |
| N21-C22 | 1.415 |
| C22-N23 | 1.336 |
| C22=O24 | 1.216 |
| N21:C6 | 1.372 |
| S19-C17 | 1.818 |

| angle | value (degrees) |
| --- | --- |
| C1-O2-C3 | 113.8 |
| O2-C3-O4 | 126.0 |
| O2-C3-N5 | 112.6 |
| O4-C3-N5 | 121.4 |
| C3-N5-C6 | 129.2 |
| N5-C6-N7 | 130.2 |
| N5-C6-N21 | 119.7 |
| N7-C6-N21 | 110.1 |
| C6-N7-C8 | 102.4 |
| N7-C8-C9 | 123.7 |
| N7-C8-N20 | 116.2 |
| C9-C8-N20 | 120.2 |
| C8-C9-Br10 | 110.7 |
| C8-C9-C11 | 110.3 |